**Reaction enthalpies from bond strengths, calculated (gas phase, 298.15 K, bond dissociation enthalpies in kJ/mol, ±2 kJ/mol)**

Cc1cccc(O)c1Cl + C -> CC + Oc1ccccc1Cl: ΔH 25.3 kJ/mol
  broken: C-C in Cc1cccc(O)c1Cl 441.6, C-H in C 438.0
  formed: C-C in CC 376.5, C-H in Oc1ccccc1Cl 477.8